Reaction enthalpies from bond strengths, computed (isolated molecules, 298.15 K, bond dissociation enthalpies in kcal/mol, ±0.6 kcal/mol)

COc1coc(C(N)=O)n1 + hydrogen ([H][H]) → NC(=O)c1nc(O)co1 + methane (C)
Broken: O-C in COc1coc(C(N)=O)n1 61.0, H-H in hydrogen ([H][H]) 104.1
Formed: O-H in NC(=O)c1nc(O)co1 84.0, C-H in methane (C) 104.7
ΔH = 165.1 - 188.7 = -23.6 kcal/mol

CSCNc1cccc(C(C)(C)C)c1 + chlorine (ClCl) → CSCNc1cccc(Cl)c1 + CC(C)(C)Cl
Broken: C-C in CSCNc1cccc(C(C)(C)C)c1 98.3, Cl-Cl in chlorine (ClCl) 57.8
Formed: C-Cl in CSCNc1cccc(Cl)c1 96.8, C-Cl in CC(C)(C)Cl 85.4
ΔH = 156.1 - 182.2 = -26.1 kcal/mol